## Conformers, calculated (isolated molecules, atoms numbered as in the SMILES, hydrogens last, ±0.4 kJ/mol)

### C=CC[C@@H]1C=C[C@@H](F)C=C1

| conformer | shape | relative energy (kJ/mol) |
| --- | --- | --- |
| 1 | C1-C2-C3-C4 -118°; C2-C3-C4-C5 -170° | 0.00 |
| 2 | C1-C2-C3-C4 -120°; C2-C3-C4-C5 62° | 1.01 |
| 3 | C1-C2-C3-C4 -114°; C2-C3-C4-C5 -61° | 2.08 |
| 4 | C1-C2-C3-C4 -9°; C2-C3-C4-C5 -70° | 4.64 |
| 5 | C1-C2-C3-C4 0°; C2-C3-C4-C5 65° | 10.13 |

### C=CC[C@@H]1C=C[C@@H](NC(C)=O)C=C1

| conformer | shape | relative energy (kJ/mol) |
| --- | --- | --- |
| 1 | C1-C2-C3-C4 -119°; C2-C3-C4-C5 -172°; C6-C7-N8-C9 -86°; C7-N8-C9-C10 174° | 0.00 |
| 2 | C1-C2-C3-C4 -118°; C2-C3-C4-C5 -172°; C6-C7-N8-C9 -144°; C7-N8-C9-C10 -173° | 0.18 |
| 3 | C1-C2-C3-C4 -123°; C2-C3-C4-C5 61°; C6-C7-N8-C9 -149°; C7-N8-C9-C10 -173° | 1.09 |
| 4 | C1-C2-C3-C4 -110°; C2-C3-C4-C5 -60°; C6-C7-N8-C9 -149°; C7-N8-C9-C10 -174° | 2.21 |
| 5 | C1-C2-C3-C4 9°; C2-C3-C4-C5 -165°; C6-C7-N8-C9 -91°; C7-N8-C9-C10 176° | 4.60 |

### C=CC[C@@H]1C=C[C@H](Oc2ccccc2)C=C1

| conformer | shape | relative energy (kJ/mol) |
| --- | --- | --- |
| 1 | C1-C2-C3-C4 117°; C2-C3-C4-C5 -65°; C6-C7-O8-C9 78°; C7-O8-C9-C10 0° | 0.00 |
| 2 | C1-C2-C3-C4 119°; C2-C3-C4-C5 -64°; C6-C7-O8-C9 159°; C7-O8-C9-C10 -179° | 0.07 |
| 3 | C1-C2-C3-C4 -125°; C2-C3-C4-C5 59°; C6-C7-O8-C9 79°; C7-O8-C9-C10 179° | 1.33 |
| 4 | C1-C2-C3-C4 -123°; C2-C3-C4-C5 61°; C6-C7-O8-C9 158°; C7-O8-C9-C10 -177° | 1.51 |
| 5 | C1-C2-C3-C4 -116°; C2-C3-C4-C5 64°; C6-C7-O8-C9 -68°; C7-O8-C9-C10 9° | 3.01 |

### C=CC[C@@H]1C=C[C@@H](SC)C=C1

| conformer | shape | relative energy (kJ/mol) |
| --- | --- | --- |
| 1 | C1-C2-C3-C4 -118°; C2-C3-C4-C5 -171°; C6-C7-S8-C9 62° | 0.00 |
| 2 | C1-C2-C3-C4 -123°; C2-C3-C4-C5 62°; C6-C7-S8-C9 63° | 1.49 |
| 3 | C1-C2-C3-C4 -111°; C2-C3-C4-C5 -61°; C6-C7-S8-C9 63° | 2.62 |
| 4 | C1-C2-C3-C4 10°; C2-C3-C4-C5 -166°; C6-C7-S8-C9 63° | 4.49 |
| 5 | C1-C2-C3-C4 0°; C2-C3-C4-C5 64°; C6-C7-S8-C9 62° | 8.98 |